**Reaction thermochemistry (calculated, isolated molecules, 298.15 K, ±0.4 kcal/mol)**

reaction,type,ΔH (kcal/mol)
[N-]=[N+]=CCCO = C=CC=[N+]=[N-] + O,loss of water,3.9
[N-]=[N+]=CCCl + O = [N-]=[N+]=CCO + Cl,exchange of chlorine for hydroxyl,5.6
[N-]=[N+]=CCN + O = NCCO + N#N,exchange of diazo nitrogen for water,-59.4